Electron affinities of radicals, calculated (gas phase, 298.15 K, machine-learned potential, ±0.6 kcal/mol)

radical: anion | electron affinity (kcal/mol)
O=C([CH]O)ON=COC(F)(F)F: O=C([CH-]O)ON=COC(F)(F)F | 39.0
O=C([CH]Oc1ccccc1)ON=Cc1ccco1: O=C([CH-]Oc1ccccc1)ON=Cc1ccco1 | 46.8
O=C([CH]Oc1ccccc1)ON=CS: O=C([CH-]Oc1ccccc1)ON=CS | 48.9
O=C([CH]Cc1ccccc1)ON=CCCO: O=C([CH-]Cc1ccccc1)ON=CCCO | 49.8
O=C([CH]Cc1ccccc1)ON=CS: O=C([CH-]Cc1ccccc1)ON=CS | 51.7
O=C([CH]Cl)ON=CC1CO1: O=C([CH-]Cl)ON=CC1CO1 | 51.7
O=C([CH]c1ccc(Cl)cc1)ON=CCCO: O=C([CH-]c1ccc(Cl)cc1)ON=CCCO | 56.8
[O]CCC=NOC(=O)CCc1ccccc1: O=C(CCc1ccccc1)ON=CCC[O-] | 58.3
O=C([CH]CF)ON=CS: O=C([CH-]CF)ON=CS | 58.4
[O]CC(=O)ON=COC(F)(F)F: O=C(C[O-])ON=COC(F)(F)F | 58.7
[O]CCC=NOC(=O)Cc1ccc(Cl)cc1: O=C(Cc1ccc(Cl)cc1)ON=CCC[O-] | 59.4
O=C([CH][SiH3])ON=CF: O=C([CH-][SiH3])ON=CF | 60.7
O=C([CH]CF)ON=C[N+](=O)[O-]: O=C([CH-]CF)ON=C[N+](=O)[O-] | 68.8
O=C(CCc1ccccc1)ON=C[S]: O=C(CCc1ccccc1)ON=C[S-] | 74.2
O=C(CCF)ON=C[S]: O=C(CCF)ON=C[S-] | 77.0
O=C(COc1ccccc1)ON=C[S]: O=C(COc1ccccc1)ON=C[S-] | 79.8